Conformers, computed (gas phase, atoms numbered as in the SMILES, hydrogens last, from a machine-learned potential, ±0.4 kJ/mol)

O=[N+]([O-])c1ccc(/C=C/CC(F)(F)F)cc1

{"conformer": "1", "shape": "O1-N2-C4-C5 0°; C6-C7-C8-C9 171°; C8-C9-C10-C11 119°; C9-C10-C11-F12 -62°", "relative_energy_kj_per_mol": 0.00}
{"conformer": "2", "shape": "O1-N2-C4-C5 0°; C6-C7-C8-C9 -166°; C8-C9-C10-C11 0°; C9-C10-C11-F12 -61°", "relative_energy_kj_per_mol": 6.45}

C#CCC[C@@](O)(NC(C)=O)OC

{"conformer": "1", "shape": "C2-C3-C4-C5 -178°; C3-C4-C5-O6 58°; C4-C5-O6-H18 79°; C4-C5-N7-C8 -80°; C5-N7-C8-C9 173°; hydrogen bond O6-H···O10 1.82 Å", "relative_energy_kj_per_mol": 0.00}
{"conformer": "2", "shape": "C2-C3-C4-C5 -177°; C3-C4-C5-O6 -56°; C4-C5-O6-H18 163°; C4-C5-N7-C8 -164°; C5-N7-C8-C9 -165°; hydrogen bond O6-H···O10 1.80 Å", "relative_energy_kj_per_mol": 4.75}
{"conformer": "3", "shape": "C2-C3-C4-C5 -180°; C3-C4-C5-O6 174°; C4-C5-O6-H18 69°; C4-C5-N7-C8 -77°; C5-N7-C8-C9 -174°; hydrogen bond O6-H···O10 1.98 Å", "relative_energy_kj_per_mol": 5.53}
{"conformer": "4", "shape": "C2-C3-C4-C5 -82°; C3-C4-C5-O6 -64°; C4-C5-O6-H18 175°; C4-C5-N7-C8 -162°; C5-N7-C8-C9 174°; hydrogen bond O6-H···O10 1.94 Å", "relative_energy_kj_per_mol": 7.41}
{"conformer": "5", "shape": "C2-C3-C4-C5 177°; C3-C4-C5-O6 29°; C4-C5-O6-H18 164°; C4-C5-N7-C8 -165°; C5-N7-C8-C9 -167°; hydrogen bond O6-H···O10 1.81 Å", "relative_energy_kj_per_mol": 15.25}